Conformers (computed, isolated molecules, atoms numbered as in the SMILES, hydrogens last, ±0.004 eV):

COC(=O)[C@@H]1CC[C@@H](C2CC2)C[C@H]1C#N:

conformer	shape	ΔE (eV)
1	C1-O2-C3-O4 0°; O2-C3-C5-C6 -97°; C7-C8-C9-C10 -83°; C3 on C5 equatorial; C9 on C8 equatorial; C14 on C13 equatorial	0.000
2	C1-O2-C3-O4 -2°; O2-C3-C5-C6 91°; C7-C8-C9-C10 -154°; C3 on C5 equatorial; C9 on C8 equatorial; C14 on C13 equatorial	0.032
3	C1-O2-C3-O4 0°; O2-C3-C5-C6 -96°; C7-C8-C9-C10 -27°; C3 on C5 equatorial; C9 on C8 equatorial; C14 on C13 equatorial	0.074
4	C1-O2-C3-O4 -2°; O2-C3-C5-C6 87°; C7-C8-C9-C10 152°; C3 on C5 equatorial; C9 on C8 equatorial; C14 on C13 equatorial	0.109

COC(=O)[C@@H]1CC[C@H](C2CC2)C[C@@H]1C#N:

conformer	shape	ΔE (eV)
1	C1-O2-C3-O4 2°; O2-C3-C5-C6 172°; C7-C8-C9-C10 156°; C3 on C5 equatorial; C9 on C8 axial; C14 on C13 axial	0.000
2	C1-O2-C3-O4 -2°; O2-C3-C5-C6 132°; C7-C8-C9-C10 82°; C3 on C5 axial; C9 on C8 equatorial; C14 on C13 equatorial	0.007
3	C1-O2-C3-O4 -2°; O2-C3-C5-C6 2°; C7-C8-C9-C10 158°; C3 on C5 equatorial; C9 on C8 axial; C14 on C13 axial	0.022
4	C1-O2-C3-O4 0°; O2-C3-C5-C6 -88°; C7-C8-C9-C10 -148°; C3 on C5 axial; C9 on C8 equatorial; C14 on C13 equatorial	0.036
5	C1-O2-C3-O4 0°; O2-C3-C5-C6 -79°; C7-C8-C9-C10 -40°; C3 on C5 axial; C9 on C8 equatorial; C14 on C13 equatorial	0.043

c1csc(-c2cc([C@@H]3CO3)no2)c1:

conformer	shape	ΔE (eV)
1	S3-C4-C5-C6 0°; C6-C7-C8-C9 42°	0.000
2	S3-C4-C5-C6 180°; C6-C7-C8-C9 42°	0.015

CC(=O)NC(=N)CN(C)C:

conformer	shape	ΔE (eV)
1	C1-C2-N4-C5 179°; C2-N4-C5-N6 0°; N4-C5-C7-N8 37°; C5-C7-N8-C9 72°; hydrogen bond N6-H···O3 2.06 Å	0.000
2	C1-C2-N4-C5 -178°; C2-N4-C5-N6 167°; N4-C5-C7-N8 -168°; C5-C7-N8-C9 82°; hydrogen bond N6-H···N8 2.23 Å	0.079
3	C1-C2-N4-C5 0°; C2-N4-C5-N6 -4°; N4-C5-C7-N8 162°; C5-C7-N8-C9 -78°; hydrogen bond N6-H···N8 2.26 Å	0.130
4	C1-C2-N4-C5 -5°; C2-N4-C5-N6 -4°; N4-C5-C7-N8 37°; C5-C7-N8-C9 -166°; hydrogen bond N4-H···N8 2.17 Å	0.182
5	C1-C2-N4-C5 -178°; C2-N4-C5-N6 1°; N4-C5-C7-N8 88°; C5-C7-N8-C9 63°; hydrogen bond N6-H···O3 2.04 Å	0.243

CSC/N=C/CCc1ccccc1:

conformer	shape	ΔE (eV)
1	C1-S2-C3-N4 -68°; S2-C3-N4-C5 112°; N4-C5-C6-C7 23°; C5-C6-C7-C8 68°; C6-C7-C8-C9 -104°	0.000
2	C1-S2-C3-N4 -66°; S2-C3-N4-C5 116°; N4-C5-C6-C7 132°; C5-C6-C7-C8 -58°; C6-C7-C8-C9 122°	0.031
3	C1-S2-C3-N4 65°; S2-C3-N4-C5 116°; N4-C5-C6-C7 1°; C5-C6-C7-C8 -179°; C6-C7-C8-C9 87°	0.071
4	C1-S2-C3-N4 61°; S2-C3-N4-C5 99°; N4-C5-C6-C7 1°; C5-C6-C7-C8 69°; C6-C7-C8-C9 54°	0.082

CN(C)[C@@H]1CC1=O:

conformer	shape	ΔE (eV)
1	C1-N2-C4-C5 150°	0.000
2	C1-N2-C4-C5 51°	0.091
3	C1-N2-C4-C5 172°	0.146